Bond strengths (calculated, isolated molecules, 298.15 K, some bonds left out, from a machine-learned potential, ±0.6 kcal/mol):

C=CCC(CC)=NO:

bond: radicals formed | bond dissociation enthalpy (kcal/mol)
N-O: C=CCC(=[N])CC + [OH] | 61.9
C-C: [CH2]C(CC=C)=NO + [CH3] | 77.0
C-C: [CH2]C=C + CC[C]=NO | 81.3
C-H: C=C[CH]C(CC)=NO + [H] | 81.8
O-H: C=CCC(CC)=N[O] + [H] | 84.8
C-C: [CH]=C + [CH2]C(CC)=NO | 87.6
C-C: C=CC[C]=NO + [CH2]C | 96.4
C-H: [CH2]CC(CC=C)=NO + [H] | 101.7
C-H: C=[C]CC(CC)=NO + [H] | 108.5
C-H: [CH]=CCC(CC)=NO + [H] | 111.2

C=CCC(Cc1ccccc1)=NO:

N-O: C=CCC(=[N])Cc1ccccc1 + [OH] | 61.5
C-H: C=C[CH]C(Cc1ccccc1)=NO + [H] | 81.5
C-C: [CH2]C=C + ON=[C]Cc1ccccc1 | 83.4
C-H: C=CCC([CH]c1ccccc1)=NO + [H] | 83.6
O-H: C=CCC(Cc1ccccc1)=N[O] + [H] | 84.9
C-C: C=CC[C]=NO + [CH2]c1ccccc1 | 85.7
C-C: [CH]=C + [CH2]C(Cc1ccccc1)=NO | 88.0
C-C: [CH2]C(CC=C)=NO + [c]1ccccc1 | 90.9
C-H: C=[C]CC(Cc1ccccc1)=NO + [H] | 108.3
C-H: [CH]=CCC(Cc1ccccc1)=NO + [H] | 111.2
C-H: C=CCC(Cc1c[c]ccc1)=NO + [H] | 112.6
C-H: C=CCC(Cc1[c]cccc1)=NO + [H] | 112.8
C-H: C=CCC(Cc1cc[c]cc1)=NO + [H] | 112.9

C=CCC(O)=NO:

N-O: C=CCC(=[N])O + [OH] | 67.0
C-H: C=C[CH]C(O)=NO + [H] | 80.3
O-H: C=CCC([O])=NO + [H] | 83.7
C-C: [CH]=C + [CH2]C(O)=NO | 90.1
O-H: C=CCC(O)=N[O] + [H] | 90.9
C-C: [CH2]C=C + O[C]=NO | 92.7
C-H: C=[C]CC(O)=NO + [H] | 109.0
C-H: [CH]=CCC(O)=NO + [H] | 111.4
C-O: C=CC[C]=NO + [OH] | 112.7

C=CCC([SiH3])=NO:

N-O: C=CCC(=[N])[SiH3] + [OH] | 59.3
C-C: [CH2]C=C + ON=[C][SiH3] | 74.4
C-H: C=C[CH]C([SiH3])=NO + [H] | 80.0
O-H: C=CCC([SiH3])=N[O] + [H] | 83.5
C-C: [CH]=C + [CH2]C([SiH3])=NO | 86.2
Si-H: C=CCC([SiH2])=NO + [H] | 90.4
C-Si: C=CC[C]=NO + [SiH3] | 90.5
C-H: C=[C]CC([SiH3])=NO + [H] | 108.2
C-H: [CH]=CCC([SiH3])=NO + [H] | 111.7

C#CC(C=C)CC(C=C)c1ccc([N+](=O)[O-])cc1:

C-C: C#C[CH]C=C + [CH2]C(C=C)c1ccc([N+](=O)[O-])cc1 | 69.6
C-C: C#CC([CH2])C=C + C=C[CH]c1ccc([N+](=O)[O-])cc1 | 69.7
C-H: C#C[C](C=C)CC(C=C)c1ccc([N+](=O)[O-])cc1 + [H] | 77.7
C-H: C#CC(C=C)C[C](C=C)c1ccc([N+](=O)[O-])cc1 + [H] | 79.8
C-C: C#CC(C=C)C[CH]c1ccc([N+](=O)[O-])cc1 + [CH]=C | 88.1
C-C: C#C[CH]CC(C=C)c1ccc([N+](=O)[O-])cc1 + [CH]=C | 89.3
C-C: C#CC(C=C)C[CH]C=C + O=[N+]([O-])c1cc[c]cc1 | 89.7
C-H: C#CC([CH]C(C=C)c1ccc([N+](=O)[O-])cc1)C=C + [H] | 101.4
C-H: C#CC(C=C)CC([C]=C)c1ccc([N+](=O)[O-])cc1 + [H] | 108.2
C-H: C#CC([C]=C)CC(C=C)c1ccc([N+](=O)[O-])cc1 + [H] | 109.2
C-H: [CH]=CC(CC(C#C)C=C)c1ccc([N+](=O)[O-])cc1 + [H] | 110.7
C-C: [C]#C + C=C[CH]CC(C=C)c1ccc([N+](=O)[O-])cc1 | 110.8
C-H: [CH]=CC(C#C)CC(C=C)c1ccc([N+](=O)[O-])cc1 + [H] | 112.1
C-H: C#CC(C=C)CC(C=C)c1[c]cc([N+](=O)[O-])cc1 + [H] | 112.9
C-H: C#CC(C=C)CC(C=C)c1c[c]c([N+](=O)[O-])cc1 + [H] | 115.2
C-H: [C]#CC(C=C)CC(C=C)c1ccc([N+](=O)[O-])cc1 + [H] | 133.3

C#CCC(C=C)CC(C=C)Oc1ccccc1:

C-O: C#CCC(C=C)C[CH]C=C + [O]c1ccccc1 | 53.5
C-C: C#C[CH2] + C=C[CH]CC(C=C)Oc1ccccc1 | 63.6
C-C: C#CCC([CH2])C=C + C=C[CH]Oc1ccccc1 | 73.6
C-C: C#CC[CH]C=C + [CH2]C(C=C)Oc1ccccc1 | 77.2
C-H: C#CCC(C=C)C[C](C=C)Oc1ccccc1 + [H] | 81.3
C-H: C#CC[C](C=C)CC(C=C)Oc1ccccc1 + [H] | 84.0
C-H: C#C[CH]C(C=C)CC(C=C)Oc1ccccc1 + [H] | 89.6
C-C: C#CCC(C=C)C[CH]Oc1ccccc1 + [CH]=C | 97.3
C-C: C#CC[CH]CC(C=C)Oc1ccccc1 + [CH]=C | 99.6
C-H: C#CCC([CH]C(C=C)Oc1ccccc1)C=C + [H] | 100.3
C-O: C#CCC(C=C)CC([O])C=C + [c]1ccccc1 | 102.2
C-H: C#CCC([C]=C)CC(C=C)Oc1ccccc1 + [H] | 107.6
C-H: C#CCC(C=C)CC([C]=C)Oc1ccccc1 + [H] | 109.3
C-H: [CH]=CC(CC#C)CC(C=C)Oc1ccccc1 + [H] | 110.5
C-H: [CH]=CC(CC(C=C)CC#C)Oc1ccccc1 + [H] | 111.6
C-H: C#CCC(C=C)CC(C=C)Oc1[c]cccc1 + [H] | 112.1
C-H: C#CCC(C=C)CC(C=C)Oc1c[c]ccc1 + [H] | 112.3
C-H: C#CCC(C=C)CC(C=C)Oc1cc[c]cc1 + [H] | 112.7
C-C: [C]#C + [CH2]C(C=C)CC(C=C)Oc1ccccc1 | 124.2
C-H: [C]#CCC(C=C)CC(C=C)Oc1ccccc1 + [H] | 131.9

C#CCC(C=C)CC(C=C)c1ccc(C#N)cc1:

C-C: C#C[CH2] + C=C[CH]CC(C=C)c1ccc(C#N)cc1 | 65.5
C-C: C#CCC([CH2])C=C + C=C[CH]c1ccc(C#N)cc1 | 68.4
C-C: C#CC[CH]C=C + [CH2]C(C=C)c1ccc(C#N)cc1 | 77.6
C-H: C#CCC(C=C)C[C](C=C)c1ccc(C#N)cc1 + [H] | 82.7
C-H: C#CC[C](C=C)CC(C=C)c1ccc(C#N)cc1 + [H] | 85.3
C-C: C#CCC(C=C)C[CH]c1ccc(C#N)cc1 + [CH]=C | 87.0
C-H: C#C[CH]C(C=C)CC(C=C)c1ccc(C#N)cc1 + [H] | 89.6
C-C: C#CCC(C=C)C[CH]C=C + N#Cc1cc[c]cc1 | 89.6
C-H: C#CCC([CH]C(C=C)c1ccc(C#N)cc1)C=C + [H] | 99.7
C-C: C#CC[CH]CC(C=C)c1ccc(C#N)cc1 + [CH]=C | 100.9
C-H: C#CCC([C]=C)CC(C=C)c1ccc(C#N)cc1 + [H] | 108.2
C-H: C#CCC(C=C)CC([C]=C)c1ccc(C#N)cc1 + [H] | 108.4
C-H: [CH]=CC(CC(C=C)CC#C)c1ccc(C#N)cc1 + [H] | 111.2
C-H: [CH]=CC(CC#C)CC(C=C)c1ccc(C#N)cc1 + [H] | 111.5
C-H: C#CCC(C=C)CC(C=C)c1[c]cc(C#N)cc1 + [H] | 112.8
C-H: C#CCC(C=C)CC(C=C)c1c[c]c(C#N)cc1 + [H] | 114.2
C-C: [C]#C + [CH2]C(C=C)CC(C=C)c1ccc(C#N)cc1 | 126.1
C-H: [C]#CCC(C=C)CC(C=C)c1ccc(C#N)cc1 + [H] | 133.2
C-C: C#CCC(C=C)CC(C=C)c1cc[c]cc1 + [C]#N | 134.4

C=CC(C#CC)CC(C#CC)C=C:

C-C: C=C[CH]C#CC + [CH2]C(C#CC)C=C | 70.0
C-H: C=C[C](C#CC)CC(C#CC)C=C + [H] | 77.2
C-C: [CH]=C + C=CC(C#CC)C[CH]C#CC | 89.1
C-H: [CH2]C#CC(C=C)CC(C#CC)C=C + [H] | 90.9
C-H: C=CC(C#CC)[CH]C(C#CC)C=C + [H] | 102.2
C-H: C=[C]C(C#CC)CC(C#CC)C=C + [H] | 108.9
C-C: C=C[CH]CC(C#CC)C=C + [C]#CC | 110.2
C-H: [CH]=CC(C#CC)CC(C#CC)C=C + [H] | 111.8
C-C: [C]#CC(C=C)CC(C#CC)C=C + [CH3] | 125.3